Calculated bonds broken and formed (isolated molecules, 298.15 K, bond dissociation enthalpies in kJ/mol, from a machine-learned potential, ±2 kJ/mol)

COc1cccc(NC(=O)CBr)c1 + C → CCC(=O)Nc1cccc(OC)c1 + Br
Broken: C-Br in COc1cccc(NC(=O)CBr)c1 275, C-H in C 438
Formed: C-C in CCC(=O)Nc1cccc(OC)c1 360, Br-H in Br 365
ΔH = 713 - 725 = -12 kJ/mol

COc1cccc(NC(=O)CC(C)C)c1 + OO → CC(C)CC(=O)NO + COc1cccc(O)c1
Broken: N-C in COc1cccc(NC(=O)CC(C)C)c1 464, O-O in OO 210
Formed: N-O in CC(C)CC(=O)NO 296, C-O in COc1cccc(O)c1 466
ΔH = 674 - 762 = -88 kJ/mol

COc1cccc(NC(=O)CF)c1 + Br → FCBr + COc1cccc(NC=O)c1
Broken: C-C in COc1cccc(NC(=O)CF)c1 372, Br-H in Br 365
Formed: C-Br in FCBr 292, C-H in COc1cccc(NC=O)c1 393
ΔH = 737 - 685 = 52 kJ/mol